Calculated conformers of CC(=O)O[SiH2]OCB(O)O (isolated molecules, atoms numbered as in the SMILES, hydrogens last, ±0.4 kJ/mol):

conformer,shape,energy above the lowest (kJ/mol)
1,C1-C2-O4-Si5 177°; C2-O4-Si5-O6 68°; O4-Si5-O6-C7 -94°; Si5-O6-C7-B8 163°; O6-C7-B8-O9 179°; hydrogen bond O10-H···O6 2.16 Å,0.0
2,C1-C2-O4-Si5 179°; C2-O4-Si5-O6 68°; O4-Si5-O6-C7 62°; Si5-O6-C7-B8 180°; O6-C7-B8-O9 -178°; hydrogen bond O10-H···O6 2.17 Å,4.3
3,C1-C2-O4-Si5 -179°; C2-O4-Si5-O6 -178°; O4-Si5-O6-C7 -63°; Si5-O6-C7-B8 -180°; O6-C7-B8-O9 0°; hydrogen bond O9-H···O6 2.15 Å,14.1
4,C1-C2-O4-Si5 20°; C2-O4-Si5-O6 63°; O4-Si5-O6-C7 62°; Si5-O6-C7-B8 -84°; O6-C7-B8-O9 170°,37.5

19
CC(=O)O[SiH2]OCB(O)O conformer 1, 0.0 kJ/mol
C 2.92 1.61 -0.97
C 1.82 0.60 -0.90
O 1.84 -0.40 -0.23
O 0.76 0.93 -1.66
Si -0.54 -0.13 -1.76
O -1.36 -0.25 -0.37
C -1.15 -1.26 0.65
B -1.83 -0.76 1.98
O -1.78 -1.56 3.08
O -2.46 0.44 2.03
H 2.54 2.58 -0.66
H 3.25 1.71 -2.00
H 3.74 1.31 -0.33
H -1.41 0.54 -2.73
H -0.05 -1.44 -2.22
H -0.08 -1.42 0.79
H -1.58 -2.20 0.31
H -2.23 -1.16 3.83
H -2.40 0.86 1.16

19
CC(=O)O[SiH2]OCB(O)O conformer 2, 4.3 kJ/mol
C -3.13 -1.41 0.76
C -2.11 -0.92 -0.22
O -2.26 -0.01 -0.99
O -0.96 -1.63 -0.17
Si 0.31 -1.27 -1.20
O 0.97 0.18 -0.87
C 1.59 0.47 0.39
B 2.12 1.96 0.36
O 2.78 2.44 1.44
O 1.91 2.73 -0.73
H -2.71 -1.36 1.77
H -4.02 -0.81 0.69
H -3.35 -2.46 0.56
H 1.26 -2.35 -0.90
H -0.14 -1.25 -2.59
H 2.41 -0.24 0.58
H 0.87 0.34 1.21
H 3.05 3.35 1.32
H 1.42 2.23 -1.39

19
CC(=O)O[SiH2]OCB(O)O conformer 3, 14.1 kJ/mol
C 1.59 -1.57 2.89
C 0.25 -1.08 2.47
O -0.72 -0.98 3.18
O 0.19 -0.74 1.17
Si -1.30 -0.16 0.63
O -1.09 0.11 -0.96
C -0.15 1.09 -1.45
B -0.21 1.11 -3.03
O -1.05 0.27 -3.68
O 0.57 1.93 -3.79
H 1.88 -2.42 2.27
H 2.33 -0.79 2.73
H 1.57 -1.85 3.94
H -2.34 -1.18 0.74
H -1.59 1.10 1.33
H 0.85 0.84 -1.09
H -0.40 2.07 -1.03
H -1.53 -0.26 -3.04
H 1.14 2.50 -3.28

19
CC(=O)O[SiH2]OCB(O)O conformer 4, 37.5 kJ/mol
C 1.43 1.30 -1.59
C 0.17 1.74 -0.90
O 0.06 2.74 -0.25
O -0.90 0.92 -1.06
Si -0.98 -0.67 -1.50
O -0.25 -1.64 -0.43
C -0.69 -1.75 0.93
B -0.13 -0.61 1.88
O -0.68 -0.54 3.13
O 0.87 0.19 1.42
H 1.25 1.17 -2.66
H 2.20 2.05 -1.44
H 1.75 0.35 -1.18
H -2.43 -0.93 -1.55
H -0.30 -0.90 -2.78
H -0.37 -2.72 1.30
H -1.79 -1.76 0.98
H -0.32 0.13 3.70
H 1.11 0.93 1.98